Electron affinities of radicals (computed, isolated molecules, 298.15 K, ±2 kJ/mol)

radical,anion,electron affinity (kJ/mol)
C=C(C)C(O)COP([O])(=O)O,C=C(C)C(O)COP(=O)([O-])O,460.7
C[N]c1cccc(CO)c1,C[N-]c1cccc(CO)c1,173.0
CNc1cccc(C[O])c1,CNc1cccc(C[O-])c1,195.8